Calculated acidities (gas phase, 298.15 K, ±3 kJ/mol)

**COCNS(=O)(=O)CCc1ccccc1**

ion formed: atom, deprotonation enthalpy (kJ/mol)
COC[N-]S(=O)(=O)CCc1ccccc1: N, 1428.4
COCNS(=O)(=O)[CH-]Cc1ccccc1: C, 1524.7

**O=Cc1cccc(NC(=O)c2ccccc2)c1**

O=Cc1cccc([N-]C(=O)c2ccccc2)c1: N, 1402.6

**O=C(O)c1ccnc([N+](=O)[O-])n1**

O=C([O-])c1ccnc([N+](=O)[O-])n1: O, 1367.3

**COC(=O)c1cccc(NC(=O)CC#N)c1**

COC(=O)c1cccc([N-]C(=O)CC#N)c1: N, 1396.2
COC(=O)c1cccc(NC(=O)[CH-]C#N)c1: C, 1396.4

**C=Cc1cc(C(=C)C)[nH]n1**

C=Cc1cc(C(=C)C)[n-]n1: N, 1444.9

**COc1cccc(NC(=O)CC2CC2)c1**

COc1cccc([N-]C(=O)CC2CC2)c1: N, 1454.2
COc1cccc(NC(=O)[CH-]C2CC2)c1: C, 1524.5

**FC1NC1Cc1ccccc1**

FC1[N-]C1Cc1ccccc1: N, 1529.2

**COC(=O)c1cccc(OP(=O)(O)O)c1**

COC(=O)c1cccc(OP(=O)([O-])O)c1: O, 1335.0

**COc1cccc(C(=O)CC(F)(F)F)c1**

COc1cccc(C(=O)[CH-]C(F)(F)F)c1: C, 1439.6